## Computed conformers of FC(F)(F)c1cc(C#C[C@@]23CCC[C@@H]2[C@H]2CCC[C@H]2N3)n[nH]1 (gas phase, atoms numbered as in the SMILES, hydrogens last, from a machine-learned potential, ±0.004 eV)

conformer  shape              energy above the lowest (eV)
1          F1-C2-C5-C6 -178°  0.000
2          F1-C2-C5-C6 42°    0.031
3          F1-C2-C5-C6 -169°  0.032
4          F1-C2-C5-C6 -165°  0.034
5          F1-C2-C5-C6 64°    0.051